## Binding of pairs of molecules (computed, isolated molecules, best geometry found, against the relaxed molecules far apart, machine-learned potential, ±0.1 kcal/mol)

pair	interaction energy (kcal/mol)
BrBr (bromine) with O=CC=O (glyoxal)	-3.6